Relaxed molecules: calculated positions (Å); atoms in no particular order

atom  x (Å)   y (Å)   z (Å)
H1    1.532   -1.574  0.244
H2    1.386   1.530   1.003
H3    -1.359  1.951   -0.697
O4    -0.607  -0.717  2.902
H5    -4.265  -0.593  0.472
H6    0.504   -1.796  -1.175
C7    -0.494  -0.752  1.742
H8    2.835   0.510   0.873
H9    -3.274  -1.991  0.899
H10   3.541   -0.871  -1.162
C11   -3.284  -0.905  0.828
H12   -3.110  1.812   -0.500
H13   3.600   0.492   -2.296
C14   -0.472  -0.792  0.430
C15   2.969   -0.300  -1.896
P16   1.453   0.431   -1.162
P17   -2.037  -0.357  -0.404
H18   -2.053  1.717   0.924
H19   -3.124  -0.479  1.820
C20   -2.147  1.458   -0.131
H21   2.760   2.080   0.046
H22   2.694   -0.956  -2.721
C23   0.766   -1.099  -0.376
C24   2.184   1.203   0.336

Bonds of each atom but hydrogen, with their lengths:
O4: C7 1.166
C7: O4 1.166, C14 1.313
C11: H5 1.089, H9 1.088, P17 1.837, H19 1.091
C14: C7 1.313, P17 1.826, C23 1.509
C15: H10 1.092, H13 1.089, P16 1.836, H22 1.089
P16: C15 1.836, C23 1.852, C24 1.837
P17: C11 1.837, C14 1.826, C20 1.839
C20: H3 1.088, H12 1.090, P17 1.839, H18 1.090
C23: H1 1.094, H6 1.092, C14 1.509, P16 1.852
C24: H2 1.090, H8 1.092, P16 1.837, H21 1.089

Double bonds: O4=C7, C7=C14

SMILES: CP(C)CC(=C=O)P(C)C

Atoms in the order of the SMILES: C24, P16, C15, C23, C14, C7, O4, P17, C20, C11

atom  x (Å)   y (Å)   z (Å)
O1    0.424   -2.612  1.355
H2    -1.234  0.330   -1.843
O3    0.764   -0.347  1.771
H4    1.205   -0.728  2.535
H5    0.055   -3.254  0.748
C6    -0.219  1.561   -0.338
C7    -0.502  -0.958  -0.358
N8    1.038   2.957   -2.166
H9    -0.933  -1.785  -0.916
B10   0.253   -1.316  0.960
C11   0.489   2.347   -1.351
C12   -0.691  0.249   -0.908
H13   0.430   1.409   0.519
H14   -1.079  2.147   -0.010

Bonds of each atom but hydrogen, with their lengths:
O1: H5 0.957, B10 1.366
O3: H4 0.961, B10 1.363
C6: C11 1.465, C12 1.506, H13 1.086, H14 1.091
C7: H9 1.087, B10 1.561, C12 1.340
N8: C11 1.157
B10: O1 1.366, O3 1.363, C7 1.561
C11: C6 1.465, N8 1.157
C12: H2 1.084, C6 1.506, C7 1.340

Double bond: C7=C12
Triple bond: N8#C11

SMILES: N#CC/C=C\B(O)O

Atoms in the order of the SMILES: N8, C11, C6, C12, C7, B10, O3, O1

atom  x (Å)   y (Å)   z (Å)
C1    0.766   0.735   1.082
N2    -1.074  1.113   -0.395
H3    -3.410  1.723   -2.209
C4    1.958   -1.325  1.093
C5    1.783   -0.051  1.599
C6    -1.991  0.867   -1.364
C7    -0.066  0.251   0.071
H8    0.614   1.735   1.469
H9    2.432   0.314   2.381
C10   1.149   -1.827  0.093
H11   -0.510  -1.412  -1.207
O12   -2.787  1.954   -1.512
O13   -2.117  -0.140  -2.017
F14   2.942   -2.094  1.589
C15   0.128   -1.037  -0.426
H16   -1.132  2.021   0.033
H17   1.315   -2.827  -0.278

Bonds of each atom but hydrogen, with their lengths:
C1: C5 1.385, C7 1.396, H8 1.083
N2: C6 1.357, C7 1.406, H16 1.005
C4: C5 1.382, C10 1.381, F14 1.344
C5: C1 1.385, C4 1.382, H9 1.080
C6: N2 1.357, O12 1.355, O13 1.207
C7: C1 1.396, N2 1.406, C15 1.394
C10: C4 1.381, C15 1.391, H17 1.079
O12: H3 0.963, C6 1.355
O13: C6 1.207
F14: C4 1.344
C15: C7 1.394, C10 1.391, H11 1.076

Double bond: C6=O13
Aromatic bonds: C1:C5, C1:C7, C4:C5, C4:C10, C7:C15, C10:C15

SMILES: O=C(O)Nc1ccc(F)cc1

Atoms in the order of the SMILES: O13, C6, O12, N2, C7, C15, C10, C4, F14, C5, C1

atom  x (Å)   y (Å)   z (Å)
H1    -0.326  1.170   -2.169
H2    1.755   -1.248  0.446
H3    -0.424  1.741   -0.481
N4    -3.362  -0.767  1.739
H5    1.659   -0.136  -1.663
O6    -0.914  -0.255  -0.831
C7    -0.385  -0.803  0.359
Cl8   2.387   1.818   -0.622
C9    1.270   0.453   -0.838
H10   1.263   0.213   1.311
N11   -1.057  -0.262  1.554
H12   -0.547  -1.879  0.305
C13   -0.149  0.906   -1.132
N14   -2.259  -0.559  1.599
C15   1.090   -0.390  0.424

Bonds of each atom but hydrogen, with their lengths:
N4: N14 1.131
O6: C7 1.413, C13 1.423
C7: O6 1.413, N11 1.474, H12 1.089, C15 1.533
Cl8: C9 1.777
C9: H5 1.086, Cl8 1.777, C13 1.518, C15 1.528
N11: C7 1.474, N14 1.239
C13: H1 1.085, H3 1.094, O6 1.423, C9 1.518
N14: N4 1.131, N11 1.239
C15: H2 1.086, C7 1.533, C9 1.528, H10 1.086

Double bonds: N4=N14, N11=N14

SMILES: [N-]=[N+]=N[C@@H]1C[C@H](Cl)CO1

Atoms in the order of the SMILES: N4, N14, N11, C7, C15, C9, Cl8, C13, O6

atom  x (Å)   y (Å)   z (Å)
H1    1.575   -1.684  -1.737
C2    1.619   0.228   0.867
H3    0.624   4.638   0.429
H4    -2.133  -1.811  1.855
H5    1.405   -2.211  -0.074
C6    1.710   1.556   1.274
C7    1.285   2.592   0.445
O8    -2.520  -2.903  -0.475
C9    1.096   -0.110  -0.380
H10   1.955   -0.558  1.532
H11   -2.816  0.244   1.184
C12   0.986   -1.543  -0.829
H13   -0.596  -1.016  1.511
N14   -2.323  -0.273  0.470
C15   0.769   2.256   -0.808
H16   -3.067  -2.110  -0.560
H17   -0.956  -1.156  -1.669
H18   2.368   4.442   0.549
O19   -0.325  -3.076  -2.068
H20   -1.717  0.386   -0.002
C21   -1.534  -1.353  1.068
H22   0.287   0.701   -2.197
H23   -0.775  -3.277  0.484
H24   1.355   4.124   1.951
C25   -1.276  -2.424  0.022
H26   -1.204  -3.470  -2.104
H27   0.438   3.042   -1.475
C28   -0.433  -1.982  -1.172
C29   1.411   4.027   0.869
H30   2.116   1.788   2.249
C31   0.679   0.930   -1.214

Bonds of each atom but hydrogen, with their lengths:
C2: C6 1.392, C9 1.394, H10 1.083
C6: C2 1.392, C7 1.393, H30 1.081
C7: C6 1.393, C15 1.396, C29 1.502
O8: H16 0.967, C25 1.423
C9: C2 1.394, C12 1.506, C31 1.397
C12: H1 1.091, H5 1.092, C9 1.506, C28 1.524
N14: H11 1.010, H20 1.012, C21 1.465
C15: C7 1.396, H27 1.083, C31 1.390
O19: H26 0.964, C28 1.418
C21: H4 1.090, H13 1.091, N14 1.465, C25 1.519
C25: O8 1.423, C21 1.519, H23 1.092, C28 1.527
C28: C12 1.524, H17 1.097, O19 1.418, C25 1.527
C29: H3 1.089, C7 1.502, H18 1.091, H24 1.088
C31: C9 1.397, C15 1.390, H22 1.083

Aromatic bonds: C2:C6, C2:C9, C6:C7, C7:C15, C9:C31, C15:C31

SMILES: Cc1ccc(C[C@@H](O)[C@H](O)CN)cc1

Atoms in the order of the SMILES: C29, C7, C6, C2, C9, C12, C28, O19, C25, O8, C21, N14, C31, C15

atom  x (Å)   y (Å)   z (Å)
C1    0.989   -0.006  0.393
O2    -1.283  0.008   -0.427
F3    -1.610  1.631   -3.512
C4    -0.846  -0.988  1.651
F5    -2.501  -0.270  -2.910
C6    0.043   -1.340  2.649
H7    2.087   -1.314  3.325
C8    -2.012  0.907   -2.450
H9    -0.322  -1.857  3.525
C10   -0.358  -0.321  0.529
C11   1.871   -0.373  1.417
O12   2.639   1.004   -0.978
C13   0.419   0.999   -1.778
H14   -1.899  -1.216  1.715
H15   0.667   1.514   -2.692
C16   1.404   -1.033  2.537
H17   2.914   -0.120  1.295
H18   -2.820  1.433   -1.945
C19   -0.850  0.643   -1.534
C20   1.471   0.699   -0.810

Bonds of each atom but hydrogen, with their lengths:
C1: C10 1.390, C11 1.400, C20 1.475
O2: C10 1.370, C19 1.348
F3: C8 1.347
C4: C6 1.382, C10 1.394, H14 1.079
F5: C8 1.355
C6: C4 1.382, H9 1.081, C16 1.400
C8: F3 1.347, F5 1.355, H18 1.088, C19 1.503
C10: C1 1.390, O2 1.370, C4 1.394
C11: C1 1.400, C16 1.381, H17 1.080
O12: C20 1.219
C13: H15 1.078, C19 1.340, C20 1.461
C16: C6 1.400, H7 1.080, C11 1.381
C19: O2 1.348, C8 1.503, C13 1.340
C20: C1 1.475, O12 1.219, C13 1.461

Double bond: O12=C20
Aromatic bonds: C1:C10, C1:C11, C1:C20, O2:C10, O2:C19, C4:C6, C4:C10, C6:C16, C11:C16, C13:C19, C13:C20

SMILES: O=c1cc(C(F)F)oc2ccccc12

Atoms in the order of the SMILES: O12, C20, C13, C19, C8, F5, F3, O2, C10, C4, C6, C16, C11, C1